# Reaction enthalpies from bond strengths (calculated, isolated molecules, 298.15 K, bond dissociation enthalpies in kcal/mol, ±0.6 kcal/mol)

CCc1cc2cccc(C#N)c2[nH]1 + OO (hydrogen peroxide) -> O (water) + N#Cc1cccc2cc(CCO)[nH]c12
Broken: H-C in CCc1cc2cccc(C#N)c2[nH]1 101.5, O-O in OO (hydrogen peroxide) 50.1
Formed: H-O in O (water) 118.6, C-O in N#Cc1cccc2cc(CCO)[nH]c12 96.6
ΔH = 151.6 - 215.2 = -63.6 kcal/mol